Relaxed molecules, calculated positions (Å). Atoms in no particular order

atom	x (Å)	y (Å)	z (Å)
H1	-1.949	-1.061	1.396
H2	-3.231	-0.799	-0.719
C3	2.161	-1.900	1.419
C4	-0.380	4.604	-0.166
H5	-1.712	-1.078	-1.688
O6	-0.762	3.254	0.022
H7	0.744	-0.422	2.061
H8	-0.526	4.913	-1.202
H9	3.368	-3.459	0.562
H10	0.863	2.781	-1.186
C11	-0.011	2.370	-0.694
C12	-0.061	-1.638	0.490
C13	-1.369	-0.925	0.493
H14	-2.131	1.153	0.408
H15	1.617	-4.165	-1.038
H16	0.352	0.440	-1.332
H17	0.665	4.756	0.113
C18	0.935	-1.248	1.389
H19	2.922	-1.585	2.119
C20	-2.155	-0.727	-0.766
C21	-1.488	0.463	-0.119
C22	-0.319	1.074	-0.769
C23	1.430	-3.347	-0.356
H24	-1.014	5.203	0.480
C25	2.414	-2.953	0.542
H26	-0.562	-3.009	-1.077
C27	0.202	-2.693	-0.380

SMILES: CO/C=C\[C@H]1C[C@H]1c1ccccc1

atom	x (Å)	y (Å)	z (Å)
C1	2.180	0.891	0.976
C2	0.397	-1.381	-0.515
H3	-0.631	1.818	-0.895
F4	-3.214	-3.224	-1.316
H5	2.165	-0.040	1.545
O6	0.809	2.857	1.143
C7	1.815	0.696	-0.482
N8	3.588	1.424	1.207
C9	-3.314	-1.970	-0.865
C10	-1.915	0.101	-0.916
F11	-4.177	-1.326	-1.659
H12	-2.815	0.675	-1.081
H13	0.589	2.302	3.359
C14	-0.686	0.741	-0.818
H15	1.798	1.667	-0.974
H16	1.299	-1.964	-0.371
O17	4.205	1.595	0.192
C18	1.284	1.892	1.677
F19	-3.883	-2.039	0.349
C20	-0.827	-2.029	-0.610
C21	-1.983	-1.284	-0.811
O22	1.120	1.593	2.973
C23	0.483	0.008	-0.616
H24	2.596	0.101	-0.953
H25	-0.882	-3.105	-0.540

SMILES: O=N[C@H](Cc1ccc(C(F)(F)F)cc1)C(=O)O